Bonds broken and formed, computed (gas phase, 298.15 K, bond dissociation enthalpies in kcal/mol, machine-learned potential, ±0.5 kcal/mol)

CC(C)(C)C1CCCCC1 + ClCl → ClC1CCCCC1 + CC(C)(C)Cl: ΔH -30.9 kcal/mol
  broken: C-C in CC(C)(C)C1CCCCC1 83.1, Cl-Cl in ClCl 57.8
  formed: C-Cl in ClC1CCCCC1 86.4, C-Cl in CC(C)(C)Cl 85.4